Conformers, calculated (isolated molecules, atoms numbered as in the SMILES, hydrogens last, ±0.4 kJ/mol):

O=[N+]([O-])c1ccc([SiH2]OCC(F)(F)F)cc1

conformer,shape,ΔE (kJ/mol)
1,O1-N2-C4-C5 -1°; C6-C7-Si8-O9 78°; C7-Si8-O9-C10 35°; Si8-O9-C10-C11 79°; O9-C10-C11-F12 59°,0.0
2,O1-N2-C4-C5 -179°; C6-C7-Si8-O9 107°; C7-Si8-O9-C10 -35°; Si8-O9-C10-C11 -78°; O9-C10-C11-F12 62°,0.1
3,O1-N2-C4-C5 -1°; C6-C7-Si8-O9 -46°; C7-Si8-O9-C10 -54°; Si8-O9-C10-C11 144°; O9-C10-C11-F12 60°,0.9
4,O1-N2-C4-C5 -1°; C6-C7-Si8-O9 61°; C7-Si8-O9-C10 64°; Si8-O9-C10-C11 -118°; O9-C10-C11-F12 -59°,2.3
5,O1-N2-C4-C5 180°; C6-C7-Si8-O9 119°; C7-Si8-O9-C10 -93°; Si8-O9-C10-C11 81°; O9-C10-C11-F12 176°,2.3

O=[N+]([O-])c1ccc([SiH2]OCCCl)cc1

conformer,shape,ΔE (kJ/mol)
1,O1-N2-C4-C5 179°; C6-C7-Si8-O9 -137°; C7-Si8-O9-C10 57°; Si8-O9-C10-C11 -157°; O9-C10-C11-Cl12 68°,0.0
2,O1-N2-C4-C5 -178°; C6-C7-Si8-O9 -91°; C7-Si8-O9-C10 -128°; Si8-O9-C10-C11 110°; O9-C10-C11-Cl12 -68°,2.1
3,O1-N2-C4-C5 180°; C6-C7-Si8-O9 122°; C7-Si8-O9-C10 -60°; Si8-O9-C10-C11 171°; O9-C10-C11-Cl12 180°,2.1
4,O1-N2-C4-C5 0°; C6-C7-Si8-O9 104°; C7-Si8-O9-C10 -60°; Si8-O9-C10-C11 103°; O9-C10-C11-Cl12 178°,2.2
5,O1-N2-C4-C5 1°; C6-C7-Si8-O9 57°; C7-Si8-O9-C10 56°; Si8-O9-C10-C11 119°; O9-C10-C11-Cl12 -68°,2.6

O=[N+]([O-])c1ccc([SiH2]OCOC(F)(F)F)cc1

conformer,shape,ΔE (kJ/mol)
1,O1-N2-C4-C5 0°; C6-C7-Si8-O9 88°; C7-Si8-O9-C10 85°; Si8-O9-C10-O11 -52°; O9-C10-O11-C12 -88°,0.0
2,O1-N2-C4-C5 1°; C6-C7-Si8-O9 89°; C7-Si8-O9-C10 43°; Si8-O9-C10-O11 51°; O9-C10-O11-C12 85°,0.5
3,O1-N2-C4-C5 179°; C6-C7-Si8-O9 8°; C7-Si8-O9-C10 -162°; Si8-O9-C10-O11 -54°; O9-C10-O11-C12 -85°,3.7
4,O1-N2-C4-C5 -1°; C6-C7-Si8-O9 135°; C7-Si8-O9-C10 163°; Si8-O9-C10-O11 -70°; O9-C10-O11-C12 -79°,5.4
5,O1-N2-C4-C5 0°; C6-C7-Si8-O9 59°; C7-Si8-O9-C10 47°; Si8-O9-C10-O11 -154°; O9-C10-O11-C12 86°,7.5

OB(O)CO[SiH2]C(F)F

conformer,shape,ΔE (kJ/mol)
1,H10-O1-B2-O3 180°; O1-B2-O3-H11 0°; O1-B2-C4-O5 0°; B2-C4-O5-Si6 176°; C4-O5-Si6-C7 74°; hydrogen bond O1-H···O5 2.16 Å,0.0
2,H10-O1-B2-O3 0°; O1-B2-O3-H11 -180°; O1-B2-C4-O5 -179°; B2-C4-O5-Si6 173°; C4-O5-Si6-C7 65°; hydrogen bond O3-H···O5 2.17 Å,1.7
3,H10-O1-B2-O3 179°; O1-B2-O3-H11 -180°; O1-B2-C4-O5 -180°; B2-C4-O5-Si6 174°; C4-O5-Si6-C7 64°; hydrogen bond O3-H···O5 2.16 Å,12.4

OB(O)CO[SiH2][C@@H]1CO1

conformer,shape,ΔE (kJ/mol)
1,H10-O1-B2-O3 180°; O1-B2-O3-H11 0°; O1-B2-C4-O5 0°; B2-C4-O5-Si6 -174°; C4-O5-Si6-C7 -62°; hydrogen bond O1-H···O5 2.14 Å,0.0
2,H10-O1-B2-O3 -180°; O1-B2-O3-H11 0°; O1-B2-C4-O5 -1°; B2-C4-O5-Si6 176°; C4-O5-Si6-C7 64°; hydrogen bond O1-H···O5 2.15 Å,1.8
3,H10-O1-B2-O3 0°; O1-B2-O3-H11 180°; O1-B2-C4-O5 178°; B2-C4-O5-Si6 178°; C4-O5-Si6-C7 179°; hydrogen bond O3-H···O5 2.15 Å,3.5
4,H10-O1-B2-O3 0°; O1-B2-O3-H11 1°; O1-B2-C4-O5 -173°; B2-C4-O5-Si6 -93°; C4-O5-Si6-C7 61°,29.2

OB(O)CO[SiH2][SiH3]

conformer,shape,ΔE (kJ/mol)
1,H8-O1-B2-O3 -180°; O1-B2-O3-H9 0°; O1-B2-C4-O5 0°; B2-C4-O5-Si6 -178°; C4-O5-Si6-Si7 -180°; hydrogen bond O1-H···O5 2.16 Å,0.0
2,H8-O1-B2-O3 180°; O1-B2-O3-H9 0°; O1-B2-C4-O5 0°; B2-C4-O5-Si6 179°; C4-O5-Si6-Si7 65°; hydrogen bond O1-H···O5 2.14 Å,1.1
3,H8-O1-B2-O3 180°; O1-B2-O3-H9 180°; O1-B2-C4-O5 0°; B2-C4-O5-Si6 179°; C4-O5-Si6-Si7 64°; hydrogen bond O1-H···O5 2.14 Å,12.2